Reaction energies, calculated (isolated molecules, 298.15 K, ±0.8 kcal/mol)

reaction: type; ΔH (kcal/mol)
C1CC(COC2CCCC2)C1 + CCC ⇌ CCC(OC1CCCC1)C1CCC1 + C: reverse of the exchange of groups with methane; -5.5
CCC(OC1CCC(Cl)C1)C1CCC1 + Cl ⇌ CCC(OC1CCCC1)C1CCC1 + ClCl: reverse of the chlorination of a saturated carbon; 32.1
CC1CCC1 + CCCOC1CCCC1 ⇌ CCC(OC1CCCC1)C1CCC1 + C: reverse of the exchange of groups with methane; -5.4
CCCCC(CC)OC1CCCC1 ⇌ CCC(OC1CCCC1)C1CCC1 + [H][H]: reverse of the opening of the four-membered ring with hydrogen; 33.9
CCC(Cl)(OC1CCCC1)C1CCC1 + Cl ⇌ CCC(OC1CCCC1)C1CCC1 + ClCl: reverse of the chlorination of a saturated carbon; 35.8
CCC(C)C(CC)OC1CCCC1 ⇌ CCC(OC1CCCC1)C1CCC1 + [H][H]: reverse of the opening of the four-membered ring with hydrogen; 33.4